Bond dissociation enthalpy by substituent (calculated, isolated molecules, 298.15 K, ±0.6 kcal/mol):

substituent: molecule | product | bond dissociation enthalpy (kcal/mol)
- acetyl: CC(=O)c1cocc1C(=O)O | CC(=O)c1[c]occ1C(=O)O + [H] | 119.4
- formyl: O=Cc1cocc1C(=O)O | O=Cc1[c]occ1C(=O)O + [H] | 120.0
- aminomethyl: NCc1cocc1C(=O)O | NCc1[c]occ1C(=O)O + [H] | 120.1
- tert-butyl: CC(C)(C)c1cocc1C(=O)O | CC(C)(C)c1[c]occ1C(=O)O + [H] | 120.1
- isopropyl: CC(C)c1cocc1C(=O)O | CC(C)c1[c]occ1C(=O)O + [H] | 120.3
- carbamoyl: NC(=O)c1cocc1C(=O)O | NC(=O)c1[c]occ1C(=O)O + [H] | 120.5
- ethyl: CCc1cocc1C(=O)O | CCc1[c]occ1C(=O)O + [H] | 120.6
- phenyl: O=C(O)c1cocc1-c1ccccc1 | O=C(O)c1co[c]c1-c1ccccc1 + [H] | 120.8
- methoxycarbonyl: COC(=O)c1cocc1C(=O)O | COC(=O)c1[c]occ1C(=O)O + [H] | 120.9
- hydroxymethyl: O=C(O)c1cocc1CO | O=C(O)c1co[c]c1CO + [H] | 121.0
- benzyl: O=C(O)c1cocc1Cc1ccccc1 | O=C(O)c1co[c]c1Cc1ccccc1 + [H] | 121.1
- mercapto: O=C(O)c1cocc1S | O=C(O)c1co[c]c1S + [H] | 121.7
- acetoxy: CC(=O)Oc1cocc1C(=O)O | CC(=O)Oc1[c]occ1C(=O)O + [H] | 121.8
- bromo: O=C(O)c1cocc1Br | O=C(O)c1co[c]c1Br + [H] | 122.3
- chloro: O=C(O)c1cocc1Cl | O=C(O)c1co[c]c1Cl + [H] | 122.3
- acetamido: CC(=O)Nc1cocc1C(=O)O | CC(=O)Nc1[c]occ1C(=O)O + [H] | 122.4
- fluoro: O=C(O)c1cocc1F | O=C(O)c1co[c]c1F + [H] | 122.4
- nitro: O=C(O)c1cocc1[N+](=O)[O-] | O=C(O)c1co[c]c1[N+](=O)[O-] + [H] | 122.4
- hydroxy: O=C(O)c1cocc1O | O=C(O)c1co[c]c1O + [H] | 122.5
- methylsulfonyl: CS(=O)(=O)c1cocc1C(=O)O | CS(=O)(=O)c1[c]occ1C(=O)O + [H] | 122.8